Calculated conformers of CC[C@@H]1NC(=O)[C@@H]1c1ccc(Cl)cc1 (isolated molecules, atoms numbered as in the SMILES, hydrogens last, from a machine-learned potential, ±0.1 kcal/mol):

conformer  shape                                relative energy (kcal/mol)
1          C1-C2-C3-N4 -68°; C5-C7-C8-C9 1°     0.00
2          C1-C2-C3-N4 -179°; C5-C7-C8-C9 -24°  0.14
3          C1-C2-C3-N4 42°; C5-C7-C8-C9 -167°   1.54